Enthalpies of homolysis of NC(=O)NO, calculated (isolated molecules, 298.15 K, some bonds left out, ±1.7 kJ/mol):

bond,radicals formed,enthalpy of homolysis (kJ/mol)
N-H,NC(=O)[N]O + hydrogen atom ([H]),341
C-N,N[C]=O + [NH]O,322
O-H,NC(=O)N[O] + hydrogen atom ([H]),313
N-O,[NH]C(N)=O + hydroxyl radical ([OH]),282